**Geometry and vibrations (calculated, isolated molecules, Å, at the energy minimum)**

ON[C@@H]1C[C@H](N[C@@]23CCS[C@@H]2C3)SS1, C8H14N2OS3:

Vibrational wavenumbers, cm⁻¹: 26, 35, 70, 78, 126, 160, 188, 217, 228, 241, 289, 319, 338, 365, 428, 438, 465, 477, 521, 534, 588, 614, 632, 678, 695, 708, 729, 761, 854, 882, 915, 923, 949, 960, 998, 1019, 1030, 1033, 1050, 1060, 1072, 1079, 1144, 1148, 1180, 1209, 1215, 1244, 1258, 1266, 1284, 1297, 1309, 1315, 1330, 1367, 1383, 1393, 1477, 1482, 1486, 1493, 1503, 1509, 3033, 3045, 3073, 3078, 3094, 3103, 3116, 3133, 3141, 3206, 3234, 3437, 3518, 3828
Zero-point energy: 6.144 eV
Entropy at 298.15 K (vibrations below 60 cm^-1 counted as 60): 502.6 J/(mol K)
Rotational constants (GHz): 1.496, 0.209, 0.200

28
ON[C@@H]1C[C@H](N[C@@]23CCS[C@@H]2C3)SS1 C8H14N2OS3
H 3.8467 -0.9800 -2.4493
C -3.2054 0.4943 0.5544
H 3.0339 0.8203 1.5200
C -0.7114 -0.0984 0.3981
S -3.1652 -1.0293 -0.4847
C 1.9838 -0.6378 -1.3564
C 2.9928 0.0017 0.8186
N -3.7409 1.6590 -0.1131
H 1.6476 -1.1945 2.1022
N 0.5718 0.5261 0.4328
H -3.2165 1.7822 -0.9779
H 1.8602 0.2712 -1.9508
S 4.3999 -0.1612 -0.2650
H 0.5737 1.4056 -0.0694
H 3.4988 -2.1864 -1.2121
O -5.0693 1.3502 -0.5488
S -1.3535 -0.5239 -1.2958
H -1.5496 1.8438 0.7000
C 2.1881 -1.2217 1.1674
C 3.4249 -1.1295 -1.4587
C -1.7742 0.8193 1.0053
H -0.6608 -1.0481 0.9306
H 1.2925 -1.3892 -1.7390
H -1.7002 0.7847 2.0913
H -5.5842 2.0608 -0.1596
H -3.8631 0.2521 1.3857
H 2.5731 -2.1895 0.8801
C 1.7066 -0.2820 0.0939

ON[C@@H]1C[C@@]23CN[C@@H]2CCC[C@@H]3CN1, C10H19N3O:

Vibrational wavenumbers, cm⁻¹: 73, 105, 132, 153, 213, 239, 247, 264, 310, 329, 334, 350, 389, 448, 455, 493, 510, 578, 592, 642, 704, 721, 810, 822, 834, 846, 877, 900, 911, 917, 950, 967, 979, 1009, 1016, 1043, 1049, 1056, 1072, 1108, 1125, 1140, 1159, 1173, 1178, 1194, 1199, 1218, 1239, 1251, 1269, 1290, 1309, 1320, 1324, 1333, 1336, 1364, 1367, 1371, 1381, 1387, 1397, 1401, 1407, 1426, 1477, 1486, 1490, 1496, 1508, 1510, 1517, 1528, 2921, 3009, 3018, 3022, 3028, 3034, 3040, 3041, 3065, 3067, 3072, 3076, 3080, 3091, 3096, 3486, 3522, 3544, 3840
Zero-point energy: 8.125 eV
Entropy at 298.15 K (vibrations below 60 cm^-1 counted as 60): 448.4 J/(mol K)
Rotational constants (GHz): 1.353, 0.514, 0.447

33
ON[C@@H]1C[C@@]23CN[C@@H]2CCC[C@@H]3CN1 C10H19N3O
C 0.0898 1.6340 -0.3432
H 2.4107 0.9143 -1.7452
C 2.8015 0.1851 0.2281
H 2.9960 -0.7652 0.7331
H -0.3064 -0.5174 2.3501
C -1.0404 -1.4662 -0.7256
H 0.7622 -0.5652 -2.3798
H 1.9551 2.6225 -0.2212
H -0.8877 1.1319 2.1072
N 1.2544 2.1997 0.3738
H 3.4178 -0.5056 -1.7186
N -1.8771 -1.6428 0.4542
H -1.4556 -0.7466 -1.4513
H 0.2309 1.5072 -1.4199
C 0.2469 0.3144 0.4639
C 1.6258 0.8697 0.9090
H -0.8251 2.2013 -0.1693
H -2.4192 0.8528 -0.3534
H -0.9704 -2.4239 -1.2427
C -0.7377 0.1687 1.6178
O -4.0929 -0.0199 0.0813
H -2.6579 -0.6747 2.0927
C 0.3431 -0.9954 -0.3086
C 1.3000 -0.9329 -1.5026
H 3.6968 0.7978 0.3616
H -4.7682 0.5230 0.4925
H 0.7212 -1.7359 0.4051
C -2.0846 -0.4162 1.2028
H -2.7798 -2.0165 0.1937
H 1.6056 -1.9527 -1.7425
N -2.8757 0.6178 0.5221
C 2.5410 -0.0533 -1.2562
H 1.7802 0.8900 1.9909

ON[C@@H]1C[C@]23CN[C@H]2CCC[C@@H]3CN1, C10H19N3O:

Vibrational wavenumbers, cm⁻¹: 56, 87, 108, 159, 192, 209, 244, 269, 290, 300, 325, 367, 399, 426, 460, 495, 526, 569, 625, 643, 674, 717, 765, 806, 842, 873, 891, 898, 918, 935, 959, 982, 993, 1008, 1018, 1042, 1051, 1065, 1080, 1089, 1100, 1125, 1132, 1147, 1168, 1188, 1206, 1222, 1231, 1251, 1280, 1289, 1297, 1310, 1325, 1342, 1358, 1360, 1366, 1371, 1384, 1386, 1395, 1397, 1412, 1432, 1477, 1489, 1490, 1491, 1498, 1510, 1518, 1524, 2970, 2995, 3000, 3019, 3020, 3021, 3022, 3040, 3042, 3060, 3066, 3066, 3073, 3090, 3093, 3497, 3525, 3545, 3824
Zero-point energy: 8.108 eV
Entropy at 298.15 K (vibrations below 60 cm^-1 counted as 60): 456.4 J/(mol K)
Rotational constants (GHz): 1.389, 0.457, 0.414

33
ON[C@@H]1C[C@]23CN[C@H]2CCC[C@@H]3CN1 C10H19N3O
C -1.3182 -0.7101 -1.5979
N 2.3053 -0.2616 -0.5447
N 2.5835 -1.8302 1.1821
H -1.3559 -1.6672 -1.0647
H -3.0256 -0.7341 0.5896
C -0.2006 0.4755 0.3680
H 2.5698 0.2596 1.4365
C 2.0453 -0.5129 0.8657
H 1.4788 -0.5982 -2.4312
C -2.8357 0.2408 0.1305
H 0.1539 -1.5288 1.0525
C 0.1189 1.9721 0.5944
H -3.4596 -0.4778 -1.8015
H -1.7179 0.7485 1.8992
H 4.2454 -1.8799 0.3003
C -2.6138 0.0537 -1.3640
H -2.5521 1.0292 -1.8503
C -0.1095 0.0895 -1.1230
H 0.4237 -0.2961 2.2824
H 2.3548 -2.0523 2.1455
H 0.4903 2.1523 1.6095
H -3.7152 0.8596 0.3239
H 2.5041 0.7186 -0.6888
H -1.1928 -0.9474 -2.6570
H -1.6899 2.9685 1.0570
C 0.5532 -0.5238 1.2222
H 0.7688 2.4707 -0.1266
C 1.1907 -0.6846 -1.3836
C -1.6370 0.8657 0.8103
H -0.0892 1.0182 -1.7018
O 4.0148 -1.7336 1.2214
N -1.3216 2.2639 0.4315
H 1.0331 -1.7476 -1.1875

ON[C@@H]1C[C@@H]2C[C@@H](CCCc3ncoc3F)O[C@@]2(NO)[C@H](F)N1, C13H20F2N4O4:

Vibrational wavenumbers, cm⁻¹: 11, 18, 22, 38, 73, 81, 93, 134, 148, 159, 191, 195, 223, 232, 258, 268, 278, 286, 302, 321, 340, 344, 359, 374, 409, 431, 445, 472, 507, 526, 545, 584, 598, 623, 627, 647, 678, 688, 718, 734, 802, 802, 825, 826, 832, 857, 901, 924, 925, 933, 938, 943, 962, 998, 1006, 1032, 1042, 1051, 1066, 1072, 1095, 1118, 1124, 1129, 1139, 1143, 1163, 1178, 1198, 1212, 1214, 1241, 1258, 1269, 1282, 1293, 1298, 1310, 1320, 1325, 1329, 1338, 1354, 1357, 1374, 1376, 1381, 1396, 1408, 1412, 1424, 1430, 1446, 1489, 1492, 1501, 1505, 1507, 1514, 1521, 1550, 1561, 1738, 3016, 3029, 3041, 3044, 3050, 3061, 3068, 3072, 3087, 3091, 3096, 3105, 3112, 3113, 3290, 3460, 3520, 3584, 3812, 3840
Zero-point energy: 9.604 eV
Entropy at 298.15 K (vibrations below 60 cm^-1 counted as 60): 627.7 J/(mol K)
Rotational constants (GHz): 0.523, 0.113, 0.106

43
ON[C@@H]1C[C@@H]2C[C@@H](CCCc3ncoc3F)O[C@@]2(NO)[C@H](F)N1 C13H20F2N4O4
C -1.0866 -0.0475 0.5349
C 4.2305 -0.8173 2.5650
N -4.5380 -0.4239 0.6931
C -3.2946 -1.1066 1.0340
C 0.4778 1.0017 -0.9455
H -6.2083 -1.3057 0.8035
N -2.7242 -1.9707 0.0033
F 5.5453 -1.8908 -0.3155
H 2.8792 2.4405 -1.2811
H 0.3725 1.9634 -1.4570
C 2.8933 1.6101 -0.5727
F -3.2878 -1.2121 -2.1382
H 2.5879 2.0111 0.3957
C 4.3233 1.0880 -0.4425
H 4.6568 0.6501 -1.3849
H -3.3123 -2.7715 -0.1727
C -0.0709 1.0897 0.5041
H 4.9943 1.9188 -0.2178
C 4.9668 -1.1747 0.6149
O -2.5636 1.3292 -2.5371
C 1.9153 0.5362 -1.0279
H 2.0219 -0.3628 -0.4143
H -3.5352 -1.7711 1.8611
H -0.5412 -0.9815 0.6736
C -2.2694 -0.0365 1.4821
H -3.2571 0.7362 -2.8411
H -1.9462 -0.2386 2.5020
H 4.0289 -1.0657 3.5905
O 4.8573 -1.7683 1.8224
C -2.2401 -1.4106 -1.2031
C -1.5426 -0.0787 -0.9174
H -2.7619 0.9360 1.4871
H -2.0948 1.8665 -0.7579
C 4.4413 0.0637 0.6316
O -5.4529 -1.4331 0.2266
O -0.3424 0.0363 -1.6351
H -4.3506 0.1439 -0.1308
N -2.4853 1.0157 -1.1448
H -1.5606 -2.0996 -1.6992
H -0.5361 2.0573 0.6998
H 2.1282 0.2482 -2.0594
N 3.9602 0.2691 1.9317
H 0.7220 0.9553 1.2385

ON[C@@H]1C[C@@H]2C[C@H](CCCc3ncoc3F)O[C@@]2(NO)[C@H](F)N1, C13H20F2N4O4:

Vibrational wavenumbers, cm⁻¹: 18, 24, 26, 45, 70, 84, 97, 110, 131, 161, 168, 199, 223, 247, 264, 268, 284, 289, 299, 323, 329, 351, 362, 379, 410, 424, 455, 463, 479, 518, 534, 553, 597, 611, 631, 647, 685, 696, 729, 740, 790, 795, 827, 865, 870, 887, 890, 899, 927, 942, 956, 975, 981, 1000, 1007, 1041, 1053, 1062, 1074, 1088, 1114, 1130, 1132, 1138, 1149, 1149, 1167, 1183, 1195, 1198, 1211, 1235, 1241, 1278, 1278, 1290, 1298, 1310, 1318, 1324, 1346, 1350, 1361, 1371, 1380, 1385, 1389, 1392, 1393, 1405, 1420, 1426, 1432, 1486, 1493, 1494, 1497, 1499, 1500, 1505, 1521, 1561, 1738, 2985, 3020, 3038, 3041, 3046, 3047, 3050, 3059, 3065, 3084, 3095, 3100, 3119, 3122, 3290, 3477, 3484, 3516, 3837, 3842
Zero-point energy: 9.600 eV
Entropy at 298.15 K (vibrations below 60 cm^-1 counted as 60): 629.5 J/(mol K)
Rotational constants (GHz): 0.601, 0.111, 0.110

43
ON[C@@H]1C[C@@H]2C[C@H](CCCc3ncoc3F)O[C@@]2(NO)[C@H](F)N1 C13H20F2N4O4
H -1.1048 -2.6479 -0.1507
C 0.5973 1.3897 0.0165
H -0.0939 1.7819 0.7745
H 0.3596 -2.2163 -1.0222
H 1.4156 0.0435 1.5351
H 0.7906 -3.7545 2.9602
N 0.3823 0.3120 -2.2497
C -2.9451 -4.7713 2.1525
C 0.7187 -3.0466 0.9306
F -1.9064 1.9260 -2.6261
C -0.3137 0.9819 -1.1331
N -1.6757 -4.7602 1.9471
H 2.1367 2.8253 0.5198
O -1.0877 -0.0536 -0.5829
H 0.2181 3.1201 -2.6620
C -0.1116 -2.2091 -0.0381
H -1.8086 2.4388 -0.6899
H 0.7595 -4.0698 0.5564
C -0.2691 -0.7653 0.3913
C 1.5396 2.5196 -0.3404
C -2.3342 -2.8852 2.8858
H -3.6559 -5.5448 1.9278
H -0.3684 -0.1141 -2.7857
H 1.8829 0.9488 -3.2187
C -1.1378 2.2033 -1.5206
H 0.7889 5.5553 -1.4635
C 0.6498 3.6904 -0.7773
H 2.2139 2.2443 -1.1493
H 3.0419 4.6880 -2.1728
H 0.0794 4.0276 0.0951
O 0.9713 1.2432 -3.1739
H 1.8105 -0.3960 -0.1388
H 0.2554 -2.0916 2.8284
C -1.2395 -3.5189 2.4277
O 2.1264 4.5057 -2.3915
N -0.3139 3.3509 -1.8292
N 1.4448 4.8394 -1.1649
H -0.8229 -0.7073 1.3314
C 0.1784 -3.0760 2.3641
F -2.5249 -1.7102 3.4337
C 1.0448 0.0259 0.5115
O -3.4386 -3.6446 2.7343
H 1.7463 -2.6781 0.9572

ON[C@@H]1C[C@@H]2C[C@H](CCCc3ncoc3F)O[C@]2(NO)[C@H](F)N1, C13H20F2N4O4:

Vibrational wavenumbers, cm⁻¹: 13, 18, 23, 33, 62, 75, 88, 113, 137, 140, 182, 192, 202, 227, 244, 249, 264, 277, 293, 322, 336, 351, 372, 391, 400, 443, 467, 482, 504, 521, 532, 542, 615, 628, 638, 647, 672, 688, 694, 737, 774, 792, 807, 826, 883, 890, 899, 908, 925, 936, 942, 977, 983, 995, 1015, 1028, 1039, 1058, 1066, 1077, 1087, 1097, 1130, 1136, 1143, 1146, 1164, 1193, 1197, 1214, 1230, 1244, 1255, 1275, 1283, 1288, 1297, 1311, 1326, 1335, 1345, 1350, 1360, 1364, 1375, 1379, 1385, 1393, 1397, 1399, 1428, 1436, 1438, 1479, 1485, 1490, 1496, 1497, 1500, 1508, 1514, 1561, 1736, 3019, 3031, 3046, 3049, 3050, 3051, 3055, 3062, 3079, 3094, 3109, 3116, 3119, 3148, 3290, 3453, 3493, 3575, 3840, 3844
Zero-point energy: 9.598 eV
Entropy at 298.15 K (vibrations below 60 cm^-1 counted as 60): 634.6 J/(mol K)
Rotational constants (GHz): 0.607, 0.116, 0.113

43
ON[C@@H]1C[C@@H]2C[C@H](CCCc3ncoc3F)O[C@]2(NO)[C@H](F)N1 C13H20F2N4O4
C 1.9704 0.9160 -0.3875
C -0.4163 1.3746 0.4340
H -2.1703 -1.8681 1.1636
H -0.3724 2.1224 -0.3600
H -3.8122 0.5459 -2.9674
O 4.4350 0.7962 3.4842
C -2.7077 1.1443 -0.6722
H -2.1958 1.3940 -1.6029
O 0.1536 -0.6193 -0.6345
N -3.3637 -1.1851 -1.0752
H -1.7902 -2.4223 -1.5399
H -3.1180 2.0687 -0.2701
H -3.9853 -1.7591 -1.6249
H -2.1635 0.3749 1.2653
C 0.7127 0.3657 0.2441
C 2.9996 -0.1521 -0.7445
H -5.9676 1.7152 -2.3459
O -5.0357 1.8270 -2.1490
H 0.0695 -3.1436 0.8551
H -4.6172 0.2426 -0.2145
F -1.6385 -0.7224 -2.5912
C -1.6972 0.5372 0.2909
O -0.8009 -3.0466 0.4646
H 2.5860 -1.5857 0.8259
H 1.6911 1.4582 -1.2932
N -1.1966 -1.7395 0.9052
H 3.8822 0.3341 -1.1617
F 2.5948 -0.4998 3.5037
C 5.3646 1.1102 2.5410
C 3.4337 -1.0184 0.4395
C -1.1693 -0.8162 -0.2329
C -3.8512 0.1830 -0.9895
H 0.9362 -0.1105 1.2043
H 2.4064 1.6432 0.3029
N -4.5338 0.4824 -2.2523
H 2.5866 -0.8017 -1.5156
C -2.0004 -1.3679 -1.3929
C 4.0209 -0.2182 1.5470
H 4.1738 -1.7435 0.0981
C 3.6102 -0.0374 2.8153
H 6.1488 1.7784 2.8459
N 5.1792 0.5558 1.3959
H -0.3515 1.8874 1.3916